One bond to hydrogen stretched or pressed: calculated positions (Å) and forces (eV/Å, ±0.009); atoms in the order of the SMILES, hydrogens last

molecule,bond,relaxed length (Å),length (Å),"force on H, away from its neighbour (eV/Å)",energy above the relaxed shape (eV)
Cc1ccc(C2=C[C@@H]2C#N)cc1,C7–H18,1.071,1.179,-2.904,0.171
C=C[C@@H](OC/C=C/C(=O)OC)C(=O)O,C7–H22,1.080,1.296,-4.225,0.555
NCc1cccc(/C=C\C=O)c1,C4–H17,1.083,0.953,6.634,0.379
CS[C@@H](Cl)CCCC#N,C6–H16,1.090,1.308,-3.906,0.523

Cc1ccc(C2=C[C@@H]2C#N)cc1

21
positions, forces
C -0.467 2.954 -2.127 -0.020 -0.015 -0.020
C -0.177 1.788 -1.228 0.018 0.006 0.002
C 1.121 1.282 -1.113 -0.024 -0.010 0.009
C 1.391 0.186 -0.309 -0.025 -0.001 0.000
C 0.359 -0.428 0.407 -0.017 0.018 -0.005
C 0.620 -1.566 1.251 0.088 0.036 -0.043
C 1.367 -2.492 1.765 2.428 -1.380 0.341
C -0.073 -2.495 2.213 0.022 -0.060 0.020
C -0.989 -3.497 1.696 -0.009 -0.005 0.006
N -1.727 -4.288 1.283 0.011 0.009 0.004
C -0.939 0.072 0.301 0.014 0.017 -0.003
C -1.199 1.170 -0.509 0.005 -0.024 0.007
H 0.385 3.628 -2.185 0.010 0.005 0.002
H -1.329 3.518 -1.774 0.003 -0.001 -0.004
H -0.688 2.611 -3.139 0.004 0.011 0.014
H 1.924 1.755 -1.660 0.010 0.003 -0.003
H 2.399 -0.197 -0.226 0.015 -0.004 -0.001
H 2.395 -3.055 1.889 -2.526 1.397 -0.320
H -0.334 -2.148 3.207 0.000 -0.003 -0.006
H -1.737 -0.404 0.854 -0.005 -0.002 -0.003
H -2.209 1.550 -0.584 -0.004 0.005 0.001

C=C[C@@H](OC/C=C/C(=O)OC)C(=O)O

26
positions, forces
C -2.251 0.578 -2.051 -0.006 -0.018 0.004
C -2.182 -0.550 -1.350 0.017 0.031 0.008
C -1.799 -0.599 0.102 -0.011 0.000 0.018
O -1.592 0.693 0.590 -0.016 -0.003 0.038
C -0.820 0.732 1.773 -0.049 -0.009 -0.019
C 0.650 0.630 1.522 -0.141 0.026 -0.215
C 1.212 0.626 0.313 -2.082 0.245 -3.142
C 2.681 0.529 0.182 0.017 0.014 -0.268
O 3.468 0.435 1.091 -0.061 0.001 0.036
O 3.045 0.559 -1.112 0.011 -0.002 0.019
C 4.456 0.470 -1.329 0.012 0.016 0.022
C -2.879 -1.316 0.910 0.026 -0.003 -0.023
O -3.494 -0.851 1.828 -0.021 0.008 0.021
O -3.041 -2.579 0.467 -0.009 -0.007 -0.002
H -2.044 1.533 -1.593 -0.001 0.003 0.003
H -2.522 0.556 -3.096 -0.004 0.004 -0.001
H -2.397 -1.508 -1.804 -0.002 -0.012 -0.009
H -0.891 -1.210 0.199 0.003 0.005 -0.007
H -1.140 -0.047 2.471 0.006 -0.005 0.004
H -1.043 1.686 2.251 0.000 0.010 0.000
H 1.294 0.565 2.392 0.030 -0.003 -0.021
H 0.512 0.715 -0.774 2.276 -0.285 3.548
H 4.836 -0.473 -0.944 0.006 -0.002 -0.004
H 4.967 1.289 -0.829 -0.006 -0.010 -0.014
H 4.589 0.530 -2.403 0.001 -0.004 0.005
H -3.731 -2.976 1.014 0.003 0.002 0.000

NCc1cccc(/C=C\C=O)c1

23
positions, forces
N 0.099 -2.914 0.189 -0.007 0.003 0.003
C -0.456 -2.349 -1.038 -0.037 0.013 -0.015
C -0.651 -0.860 -0.907 0.065 0.135 0.047
C -1.779 -0.240 -1.437 4.521 3.520 2.853
C -1.926 1.142 -1.363 0.087 0.013 0.052
C -0.952 1.912 -0.747 -0.041 0.067 -0.007
C 0.171 1.304 -0.174 0.034 -0.025 0.002
C 1.179 2.149 0.484 -0.023 0.000 -0.030
C 1.866 1.877 1.607 0.004 -0.022 0.038
C 1.636 0.722 2.486 0.035 0.012 -0.001
O 2.347 0.479 3.440 -0.016 0.004 -0.014
C 0.318 -0.080 -0.280 0.036 -0.015 0.023
H 0.335 -3.887 0.054 -0.001 -0.011 0.004
H -0.586 -2.875 0.933 0.007 0.000 -0.006
H -1.406 -2.798 -1.348 0.010 -0.013 0.001
H 0.261 -2.543 -1.839 0.001 -0.006 0.001
H -2.449 -0.768 -1.861 -4.674 -3.667 -2.952
H -2.802 1.615 -1.786 0.005 -0.005 0.001
H -1.065 2.986 -0.688 0.009 -0.009 0.001
H 1.374 3.099 -0.003 -0.004 0.002 0.002
H 2.617 2.572 1.960 0.000 0.004 -0.001
H 0.759 0.095 2.267 -0.013 -0.005 -0.001
H 1.203 -0.564 0.109 -0.001 0.004 -0.003

CS[C@@H](Cl)CCCC#N

19
positions, forces
C 0.450 3.021 0.497 0.006 -0.010 0.020
S -0.779 1.714 0.366 -0.004 0.004 0.004
C 0.191 0.331 0.966 0.018 0.020 -0.041
Cl 0.710 0.556 2.674 -0.007 -0.008 -0.007
C -0.600 -0.966 0.869 -0.128 -0.215 0.013
C -1.124 -1.281 -0.531 -1.329 -3.021 0.101
C -0.048 -1.256 -1.620 -0.098 -0.233 0.026
C 1.082 -2.128 -1.297 -0.008 0.002 0.001
N 1.965 -2.813 -1.001 0.001 0.006 -0.002
H 0.725 3.175 1.537 -0.004 -0.004 -0.019
H -0.013 3.921 0.103 -0.002 0.014 -0.003
H 1.332 2.783 -0.094 0.001 -0.004 -0.004
H 1.123 0.274 0.407 -0.003 0.006 0.001
H 0.052 -1.769 1.213 0.000 0.016 0.000
H -1.438 -0.909 1.564 0.023 -0.004 -0.019
H -1.681 -2.464 -0.500 1.649 3.540 -0.100
H -1.896 -0.567 -0.816 -0.105 -0.166 -0.005
H 0.327 -0.243 -1.759 -0.015 0.048 0.028
H -0.469 -1.577 -2.573 0.008 0.010 0.005